Relaxed molecules: calculated positions (Å); atoms in the order of the SMILES, hydrogens last

atom x y z
C1 -1.236 1.049 1.370
C2 -0.389 0.074 1.022
C3 0.321 0.008 -0.262
C4 0.104 1.118 -1.272
C5 -1.259 1.142 -1.804
N6 -2.338 1.164 -2.219
N7 1.146 -0.902 -0.610
C8 1.422 -2.000 0.307
H9 -1.722 1.037 2.335
H10 -1.481 1.870 0.711
H11 -0.200 -0.727 1.723
H12 0.314 2.091 -0.827
H13 0.800 0.953 -2.090
H14 2.092 -2.698 -0.186
H15 1.910 -1.644 1.215
H16 0.514 -2.534 0.588

Bonds of each atom but hydrogen, with their lengths:
C1: C2 1.338, H9 1.081, H10 1.081
C2: C1 1.338, C3 1.469, H11 1.081
C3: C2 1.469, C4 1.516, N7 1.277
C4: C3 1.516, C5 1.463, H12 1.090, H13 1.087
C5: C4 1.463, N6 1.156
N6: C5 1.156
N7: C3 1.277, C8 1.457
C8: N7 1.457, H14 1.086, H15 1.091, H16 1.090

Double bonds: C1=C2, C3=N7
Triple bond: C5#N6

SMILES: C=C/C(CC#N)=N\C

---

atom x y z
C1 -3.957 0.957 0.904
C2 -2.468 0.756 0.879
C3 -1.678 1.344 -0.105
C4 -0.294 1.189 -0.102
C5 0.342 0.438 0.885
C6 1.832 0.229 0.867
C7 2.230 -1.177 0.407
C8 1.702 -1.522 -0.978
C9 2.298 -0.633 -2.052
N10 1.476 -0.357 -3.098
O11 3.438 -0.214 -1.999
C12 -0.451 -0.155 1.868
C13 -1.831 0.001 1.865
H14 -4.468 0.067 1.267
H15 -4.225 1.784 1.564
H16 -4.339 1.191 -0.089
H17 -2.147 1.936 -0.881
H18 0.301 1.658 -0.875
H19 2.238 0.398 1.866
H20 2.296 0.963 0.207
H21 1.850 -1.913 1.117
H22 3.317 -1.254 0.399
H23 1.976 -2.547 -1.235
H24 0.612 -1.464 -1.000
H25 0.524 -0.665 -3.115
H26 1.834 0.194 -3.856
H27 0.018 -0.742 2.648
H28 -2.424 -0.466 2.642

Bonds of each atom but hydrogen, with their lengths:
C1: C2 1.503, H14 1.089, H15 1.091, H16 1.089
C2: C1 1.503, C3 1.392, C13 1.396
C3: C2 1.392, C4 1.393, H17 1.083
C4: C3 1.393, C5 1.394, H18 1.082
C5: C4 1.394, C6 1.505, C12 1.395
C6: C5 1.505, C7 1.532, H19 1.092, H20 1.091
C7: C6 1.532, C8 1.522, H21 1.091, H22 1.090
C8: C7 1.522, C9 1.516, H23 1.092, H24 1.092
C9: C8 1.516, N10 1.359, O11 1.216
N10: C9 1.359, H25 1.001, H26 1.003
O11: C9 1.216
C12: C5 1.395, C13 1.389, H27 1.083
C13: C2 1.396, C12 1.389, H28 1.083

Double bond: C9=O11
Aromatic bonds: C2:C3, C2:C13, C3:C4, C4:C5, C5:C12, C12:C13

SMILES: Cc1ccc(CCCC(N)=O)cc1

---

atom x y z
O1 1.955 -1.213 1.341
N2 2.173 -0.034 1.126
O3 3.257 0.477 0.912
N4 1.095 0.838 1.186
C5 -0.203 0.256 0.896
C6 -0.357 -0.138 -0.561
O7 -0.135 1.042 -1.312
C8 -1.736 -0.690 -0.823
F9 -1.837 -0.985 -2.176
H10 1.337 1.647 0.629
H11 -0.353 -0.595 1.553
H12 -0.932 1.027 1.141
H13 0.384 -0.901 -0.818
H14 -0.241 0.827 -2.242
H15 -2.500 0.051 -0.589
H16 -1.910 -1.608 -0.263

Bonds of each atom but hydrogen, with their lengths:
O1: N2 1.218
N2: O1 1.218, O3 1.217, N4 1.388
O3: N2 1.217
N4: N2 1.388, C5 1.452, H10 1.012
C5: N4 1.452, C6 1.517, H11 1.086, H12 1.089
C6: C5 1.517, O7 1.416, C8 1.508, H13 1.094
O7: C6 1.416, H14 0.960
C8: C6 1.508, F9 1.388, H15 1.090, H16 1.089
F9: C8 1.388

Double bond: O1=N2

SMILES: O=[N+]([O-])NC[C@H](O)CF

---

atom x y z
C1 3.236 -1.594 0.185
C2 2.479 -1.723 -0.906
O3 1.126 -1.769 -0.976
C4 0.446 -1.686 0.275
C5 -1.024 -1.762 0.022
C6 -1.848 -0.711 -0.069
C7 -1.476 0.710 0.000
C8 -2.330 1.623 0.622
C9 -1.968 2.961 0.682
N10 -0.838 3.450 0.163
C11 -0.037 2.576 -0.450
C12 -0.305 1.217 -0.563
H13 2.836 -1.511 1.182
H14 4.307 -1.572 0.063
H15 2.907 -1.803 -1.895
H16 0.766 -2.520 0.906
H17 0.715 -0.753 0.776
H18 -1.447 -2.753 -0.069
H19 -2.908 -0.909 -0.185
H20 -3.262 1.292 1.060
H21 -2.617 3.679 1.166
H22 0.868 2.985 -0.881
H23 0.374 0.574 -1.105

Bonds of each atom but hydrogen, with their lengths:
C1: C2 1.334, H13 1.077, H14 1.078
C2: C1 1.334, O3 1.356, H15 1.081
O3: C2 1.356, C4 1.426
C4: O3 1.426, C5 1.494, H16 1.094, H17 1.093
C5: C4 1.494, C6 1.339, H18 1.081
C6: C5 1.339, C7 1.471, H19 1.085
C7: C6 1.471, C8 1.396, C12 1.395
C8: C7 1.396, C9 1.387, H20 1.082
C9: C8 1.387, N10 1.336, H21 1.082
N10: C9 1.336, C11 1.335
C11: N10 1.335, C12 1.390, H22 1.083
C12: C7 1.395, C11 1.390, H23 1.081

Double bonds: C1=C2, C5=C6
Aromatic bonds: C7:C8, C7:C12, C8:C9, C9:N10, N10:C11, C11:C12

SMILES: C=COC/C=C\c1ccncc1

---

atom x y z
O1 -1.861 0.301 -0.368
C2 -1.197 1.203 -0.844
C3 0.264 1.292 -0.788
C4 1.127 0.420 -0.222
C5 0.936 -0.806 0.498
C6 -0.099 -1.598 0.926
C7 0.486 -2.697 1.613
C8 1.830 -2.506 1.561
O9 2.128 -1.372 0.895
C10 -1.900 2.319 -1.591
Br11 -1.622 4.012 -0.678
H12 0.696 2.162 -1.263
H13 2.178 0.671 -0.311
H14 -1.139 -1.399 0.756
H15 -0.023 -3.518 2.083
H16 2.667 -3.065 1.936
H17 -2.967 2.133 -1.608
H18 -1.503 2.448 -2.595

Bonds of each atom but hydrogen, with their lengths:
O1: C2 1.217
C2: O1 1.217, C3 1.465, C10 1.516
C3: C2 1.465, C4 1.351, H12 1.081
C4: C3 1.351, C5 1.435, H13 1.084
C5: C4 1.435, C6 1.372, O9 1.378
C6: C5 1.372, C7 1.422, H14 1.072
C7: C6 1.422, C8 1.358, H15 1.074
C8: C7 1.358, O9 1.348, H16 1.074
O9: C5 1.378, C8 1.348
C10: C2 1.516, Br11 1.943, H17 1.083, H18 1.087
Br11: C10 1.943

Double bonds: O1=C2, C3=C4
Aromatic bonds: C5:C6, C5:O9, C6:C7, C7:C8, C8:O9

SMILES: O=C(/C=C\c1ccco1)CBr

---

atom x y z
N1 -1.233 0.421 0.417
C2 0.077 -0.094 0.533
Cl3 1.296 1.110 1.194
C4 0.576 -0.585 -0.804
F5 0.469 0.428 -1.738
H6 -1.581 0.769 1.298
H7 -1.269 1.162 -0.269
H8 0.106 -0.909 1.251
H9 1.617 -0.891 -0.745
H10 -0.054 -1.410 -1.135

Bonds of each atom but hydrogen, with their lengths:
N1: C2 1.412, H6 1.009, H7 1.010
C2: N1 1.412, Cl3 1.836, C4 1.509, H8 1.087
Cl3: C2 1.836
C4: C2 1.509, F5 1.382, H9 1.087, H10 1.090
F5: C4 1.382

SMILES: N[C@H](Cl)CF